**Calculated tautomers (gas phase, 298.15 K, ±1.7 kJ/mol)**

tautomer A: tautomer B; ΔH (A to B) (kJ/mol); ΔG (A to B) (kJ/mol)
CC(=O)N1CCCCC1: C=C(O)N1CCCCC1; 101; 103
NC(=O)C1CCNCC1: N=C(O)C1CCNCC1; 49; 52
NC(=O)C1CCNCC1: NC(O)=C1CCNCC1; 99; 102
NN1CCC(C=O)CC1: NN1CCC(=CO)CC1; 33; 34
CC(=O)C1CNCCO1: CC(O)=C1CNCCO1; 34; 35
CC(=O)C1CNCCO1: C=C(O)C1CNCCO1; 42; 44
NC(=O)C1CNCCO1: N=C(O)C1CNCCO1; 56; 57
NC(=O)C1CNCCO1: NC(O)=C1CNCCO1; 110; 110
NC(=O)N1CCOCC1: N=C(O)N1CCOCC1; 61; 62
NN1CCOC(C=O)C1: NN1CCOC(=CO)C1; 23; 25
O=C(O)C1CNCCO1: OC(O)=C1CNCCO1; 100; 96